Effects of one substituent (calculated, gas phase, 298.15 K, machine-learned potential, ±0.6 kcal/mol)

Bond dissociation enthalpy:

substituent	molecule	product	bond dissociation enthalpy (kcal/mol)
cyclopropyl	C=C(C)c1cc(C2CC2)[nH]n1	C=C(C)c1[c]c(C2CC2)[nH]n1 + [H]	119.8
4-cyanophenyl	C=C(C)c1cc(-c2ccc(C#N)cc2)[nH]n1	C=C(C)c1[c]c(-c2ccc(C#N)cc2)[nH]n1 + [H]	119.9
4-pyridyl	C=C(C)c1cc(-c2ccncc2)[nH]n1	C=C(C)c1[c]c(-c2ccncc2)[nH]n1 + [H]	119.9
methylsulfonyl	C=C(C)c1cc(S(C)(=O)=O)[nH]n1	C=C(C)c1[c]c(S(C)(=O)=O)[nH]n1 + [H]	121.2
H	C=C(C)c1cc[nH]n1	C=C(C)c1[c]c[nH]n1 + [H]	120.3
dihydroxyboryl	C=C(C)c1cc(B(O)O)[nH]n1	C=C(C)c1[c]c(B(O)O)[nH]n1 + [H]	119.0

substituent	molecule	product	bond dissociation enthalpy (kcal/mol)
hydroxy	Oc1ncccc1Cc1ccccc1	Oc1ncc[c]c1Cc1ccccc1 + [H]	112.5
fluoro	Fc1ncccc1Cc1ccccc1	Fc1ncc[c]c1Cc1ccccc1 + [H]	112.7
sulfooxy	O=S(=O)(O)Oc1ncccc1Cc1ccccc1	O=S(=O)(O)Oc1ncc[c]c1Cc1ccccc1 + [H]	113.3
methylthio	CSc1ncccc1Cc1ccccc1	CSc1ncc[c]c1Cc1ccccc1 + [H]	112.6
tert-butyl	CC(C)(C)c1ncccc1Cc1ccccc1	CC(C)(C)c1ncc[c]c1Cc1ccccc1 + [H]	111.7
carboxymethyl	O=C(O)Cc1ncccc1Cc1ccccc1	O=C(O)Cc1ncc[c]c1Cc1ccccc1 + [H]	112.3
H	c1ccc(Cc2cccnc2)cc1	[c]1ccncc1Cc1ccccc1 + [H]	112.2
fluoromethyl	FCc1ncccc1Cc1ccccc1	FCc1ncc[c]c1Cc1ccccc1 + [H]	112.1

Proton affinity:

substituent	molecule	product	proton affinity (kcal/mol)
benzyl	O=C(CCc1ccccc1)CC(F)(F)F	[OH+]=C(CCc1ccccc1)CC(F)(F)F	197.4
vinyl	C=CCC(=O)CC(F)(F)F	C=CCC(=[OH+])CC(F)(F)F	192.2
phenyl	O=C(Cc1ccccc1)CC(F)(F)F	[OH+]=C(Cc1ccccc1)CC(F)(F)F	195.0
hydroxy	O=C(CO)CC(F)(F)F	OCC(=[OH+])CC(F)(F)F	189.2
methoxy	COCC(=O)CC(F)(F)F	COCC(=[OH+])CC(F)(F)F	194.3
methyl	CCC(=O)CC(F)(F)F	CCC(=[OH+])CC(F)(F)F	188.6
ethynyl	C#CCC(=O)CC(F)(F)F	C#CCC(=[OH+])CC(F)(F)F	189.1
hydroxymethyl	O=C(CCO)CC(F)(F)F	OCCC(=[OH+])CC(F)(F)F	198.0